Conformers of CC(=O)O[C@H](C)c1ccc(C(F)(F)F)cc1, computed (gas phase, atoms numbered as in the SMILES, hydrogens last, from a machine-learned potential, ±0.4 kJ/mol):

conformer,shape,relative energy (kJ/mol)
1,C1-C2-O4-C5 -177°; C2-O4-C5-C6 -160°; O4-C5-C7-C8 -124°; C9-C10-C11-F12 145°,0.0
2,C1-C2-O4-C5 -180°; C2-O4-C5-C6 -83°; O4-C5-C7-C8 -137°; C9-C10-C11-F12 31°,1.7
3,C1-C2-O4-C5 178°; C2-O4-C5-C6 67°; O4-C5-C7-C8 -72°; C9-C10-C11-F12 -155°,13.2
4,C1-C2-O4-C5 11°; C2-O4-C5-C6 -165°; O4-C5-C7-C8 31°; C9-C10-C11-F12 -25°,26.9
5,C1-C2-O4-C5 -8°; C2-O4-C5-C6 -88°; O4-C5-C7-C8 -154°; C9-C10-C11-F12 157°,34.0